Proton affinities (computed, isolated molecules, 298.15 K, machine-learned potential, ±1.8 kJ/mol):

NC1CC1=O:

ion formed	atom	proton affinity (kJ/mol)
[NH3+]C1CC1=O	N	852.7

NCC1CC1=O:

ion formed	atom	proton affinity (kJ/mol)
[NH3+]CC1CC1=O	N	903.4

O=C(O)CC1CC1=O:

ion formed	atom	proton affinity (kJ/mol)
O=C1CC1CC(O)=[OH+]	O	838.1
O=C(O)CC1CC1=[OH+]	O	836.8

O=C1CC1B(O)O:

ion formed	atom	proton affinity (kJ/mol)
OB(O)C1CC1=[OH+]	O	801.3
O=C1CC1B(O)[OH2+]	O	738.2

O=C1CC1C(F)(F)F:

ion formed	atom	proton affinity (kJ/mol)
[OH+]=C1CC1C(F)(F)F	O	727.5